# Enthalpies of isomers (computed, isolated molecules, 298.15 K)

## C13H20 (±1 kJ/mol)

isomer,relative enthalpy (kJ/mol)
C#CC[C@H](C=C)C[C@@H](C=C)C(C)C,0.0
C#CC[C@H](C=C)C[C@H](C=C)C(C)C,0.9

## C18H15N3O2 (±4 kJ/mol)

isomer,relative enthalpy (kJ/mol)
CC(=O)c1ccc(N)cc1C(=O)Nc1cccc2cccnc12,2.3
CC(=O)Nc1cccc2cc(/N=C/c3ccccc3)c(O)nc12,6.1
O=Cc1cc(NC(=O)C2Cc3ccccc3C2)cc2nc[nH]c12,0.0
Cc1ccc(C=O)c2cnc([C@H](C)c3ccncc3C=O)nc12,109.3

## C10H11NO2S2 (±1 kJ/mol)

isomer,relative enthalpy (kJ/mol)
O=S(=O)(C/C=N\c1ccccc1)[C@H]1CS1,8.7
O=S(=O)(C/C=N/c1ccccc1)[C@H]1CS1,0.0